## Bond dissociation enthalpy by substituent (calculated, gas phase, 298.15 K, from a machine-learned potential, ±0.02 eV)

| substituent | molecule | product | bond dissociation enthalpy (eV) |
| --- | --- | --- | --- |
| bromo | NCCCCCCBr | [CH2]CCCN + [CH2]CBr | 3.787 |
| methylthio | CSCCCCCCN | [CH2]CSC + [CH2]CCCN | 3.819 |
| mercapto | NCCCCCCS | [CH2]CCCN + [CH2]CS | 3.820 |
| tert-butyl | CC(C)(C)CCCCCCN | [CH2]CC(C)(C)C + [CH2]CCCN | 3.822 |
| ethyl | CCCCCCCCN | [CH2]CCC + [CH2]CCCN | 3.823 |
| cyclopropyl | NCCCCCCC1CC1 | [CH2]CCCN + [CH2]CC1CC1 | 3.831 |
| methylsulfonyl | CS(=O)(=O)CCCCCCN | [CH2]CS(C)(=O)=O + [CH2]CCCN | 3.833 |
| dimethylamino | CN(C)CCCCCCN | [CH2]CN(C)C + [CH2]CCCN | 3.833 |
| isopropyl | CC(C)CCCCCCN | [CH2]CC(C)C + [CH2]CCCN | 3.839 |
| aminomethyl | NCCCCCCCN | [CH2]CCN + [CH2]CCCN | 3.841 |
| carboxy | NCCCCCCC(=O)O | [CH2]CCCN + [CH2]CC(=O)O | 3.849 |
| hydroxymethyl | NCCCCCCCO | [CH2]CCCN + [CH2]CCO | 3.849 |
| acetyl | CC(=O)CCCCCCN | [CH2]CC(C)=O + [CH2]CCCN | 3.854 |
| methyl | CCCCCCCN | [CH2]CC + [CH2]CCCN | 3.854 |
| methoxycarbonyl | COC(=O)CCCCCCN | [CH2]CC(=O)OC + [CH2]CCCN | 3.856 |
| formyl | NCCCCCCC=O | [CH2]CCCN + [CH2]CC=O | 3.856 |
| chloro | NCCCCCCCl | [CH2]CCCN + [CH2]CCl | 3.858 |
| vinyl | C=CCCCCCCN | [CH2]CC=C + [CH2]CCCN | 3.861 |
| carbamoyl | NCCCCCCC(N)=O | [CH2]CCCN + [CH2]CC(N)=O | 3.861 |
| amino | NCCCCCCN | [CH2]CN + [CH2]CCCN | 3.863 |
| benzyl | NCCCCCCCc1ccccc1 | [CH2]CCCN + [CH2]CCc1ccccc1 | 3.873 |
| phenyl | NCCCCCCc1ccccc1 | [CH2]CCCN + [CH2]Cc1ccccc1 | 3.875 |
| fluoro | NCCCCCCF | [CH2]CCCN + [CH2]CF | 3.894 |
| methoxy | COCCCCCCN | [CH2]COC + [CH2]CCCN | 3.899 |
| trifluoromethyl | NCCCCCCC(F)(F)F | [CH2]CCCN + [CH2]CC(F)(F)F | 3.909 |
| ethynyl | C#CCCCCCCN | C#CC[CH2] + [CH2]CCCN | 3.910 |
| acetoxy | CC(=O)OCCCCCCN | [CH2]COC(C)=O + [CH2]CCCN | 3.914 |
| cyano | N#CCCCCCCN | [CH2]CC#N + [CH2]CCCN | 3.932 |
| nitro | NCCCCCC[N+](=O)[O-] | [CH2]CCCN + [CH2]C[N+](=O)[O-] | 3.944 |
| hydroxy | NCCCCCCO | [CH2]CCCN + [CH2]CO | 3.968 |
| acetamido | CC(=O)NCCCCCCN | [CH2]CNC(C)=O + [CH2]CCCN | 3.998 |

| substituent | molecule | product | bond dissociation enthalpy (eV) |
| --- | --- | --- | --- |
| methyl | CCC(C)(N)O | CCC(C)([NH])O + [H] | 4.411 |
| 4-pyridyl | CC(N)(O)Cc1ccncc1 | CC([NH])(O)Cc1ccncc1 + [H] | 4.434 |
| H | CC(C)(N)O | CC(C)([NH])O + [H] | 4.451 |
| 2-oxopropyl | CC(=O)CCC(C)(N)O | CC(=O)CCC(C)([NH])O + [H] | 4.457 |
| phenyl | CC(N)(O)Cc1ccccc1 | CC([NH])(O)Cc1ccccc1 + [H] | 4.459 |
| ethynyl | C#CCC(C)(N)O | C#CCC(C)([NH])O + [H] | 4.467 |
| cyano | CC(N)(O)CC#N | CC([NH])(O)CC#N + [H] | 4.480 |
| carboxy | CC(N)(O)CC(=O)O | CC([NH])(O)CC(=O)O + [H] | 4.496 |
| hydroxy | CC(N)(O)CO | CC([NH])(O)CO + [H] | 4.496 |